Geometry (calculated, isolated molecules, Å, at the energy minimum):

**C[C@H](CN)C(=O)O, C4H9NO2**

16
C[C@H](CN)C(=O)O C4H9NO2
C -1.461 -1.176 -0.274
O 1.084 0.391 1.935
C 0.556 0.201 -0.868
H 1.338 0.971 1.180
H 0.091 0.241 -1.856
C 0.044 -0.363 1.559
H 0.753 2.243 -0.759
H -1.942 -0.913 -1.215
H 1.260 -0.632 -0.873
H -1.110 0.864 0.287
N 1.306 1.423 -0.545
H -2.224 -1.363 0.475
H -0.906 -2.103 -0.414
H 2.154 1.484 -1.091
C -0.532 -0.061 0.175
O -0.411 -1.206 2.284

Rotational constants (GHz): 3.435, 2.445, 1.520

**C[C@H](CP(C)C)C(=O)O, C6H13O2P**

22
C[C@H](CP(C)C)C(=O)O C6H13O2P
C 0.299 0.128 0.462
H 1.729 -0.567 -1.810
H -0.842 2.611 1.315
H 1.228 0.363 0.988
H -2.374 1.072 -0.072
O -0.808 -2.634 1.237
H -2.254 2.044 -1.554
C -0.172 2.865 0.492
P -0.041 1.500 -0.729
H -0.714 -3.259 1.967
H -0.545 3.759 -0.005
H 0.815 3.092 0.894
C 0.449 -1.245 -0.216
H -1.972 0.310 -1.626
O 1.421 -2.747 1.411
C 0.447 -2.287 0.875
C 1.718 -1.342 -1.047
H 1.793 -2.314 -1.532
H 2.591 -1.219 -0.408
C -1.832 1.199 -1.011
H -0.432 -1.429 -0.835
H -0.504 0.101 1.204

Rotational constants (GHz): 2.347, 0.701, 0.659

**C[C@H](C[S@](C)=O)C(=O)O, C5H10O3S**

19
C[C@H](C[S@](C)=O)C(=O)O C5H10O3S
O 1.216 -1.974 -0.513
H -0.244 2.482 -1.923
H -1.454 2.219 -0.677
H -1.724 -0.722 -0.974
O 2.056 0.416 0.335
H 0.784 -2.507 2.287
C 0.961 1.154 0.129
H -1.450 -0.063 0.644
H 0.727 -0.739 2.049
H 1.959 -0.455 -0.115
C 0.190 -1.675 1.918
C -0.958 -0.445 -0.251
C -0.880 1.730 -1.461
O 0.781 2.185 0.723
S -0.113 -2.007 0.181
C -0.037 0.602 -0.884
H -1.564 1.342 -2.215
H -0.773 -1.654 2.426
H 0.525 0.110 -1.680

Rotational constants (GHz): 2.072, 1.074, 0.916

**C[C@H](Cc1ccc(F)cc1)C(=O)O, C10H11FO2**

24
C[C@H](Cc1ccc(F)cc1)C(=O)O C10H11FO2
H 2.099 0.180 -3.237
F 0.109 1.143 -4.566
C -0.593 -0.604 3.036
H -2.295 -0.091 -0.992
C -0.319 -1.093 0.571
O 0.924 1.979 2.021
O 2.095 0.135 1.532
C -0.312 -0.012 1.653
H -1.252 -1.653 0.663
C 1.148 0.114 -2.729
C 0.008 0.597 -3.342
H 0.159 -1.352 3.285
C -1.236 0.535 -2.740
C -0.201 -0.528 -0.818
C 1.032 0.673 1.704
H 1.917 -0.822 -0.961
H -1.570 -1.084 3.042
H -1.062 0.745 1.424
H 1.827 2.320 2.074
H 0.501 -1.785 0.767
H -0.584 0.166 3.805
C -1.328 -0.030 -1.474
C 1.034 -0.449 -1.462
H -2.102 0.918 -3.258

Rotational constants (GHz): 1.629, 0.424, 0.391